**Electron affinities of radicals (calculated, gas phase, 298.15 K, from a machine-learned potential, ±3 kJ/mol)**

radical	anion	electron affinity (kJ/mol)
O=S(=O)([N]C1CCCNCC1)c1cccc2ccnnc12	O=S(=O)([N-]C1CCCNCC1)c1cccc2ccnnc12	293
O=S(=O)(NC1CCC[N]CC1)c1cccc2ccnnc12	O=S(=O)(NC1CCC[N-]CC1)c1cccc2ccnnc12	150